# Enthalpies of isomers (calculated, gas phase, 298.15 K, from a machine-learned potential, ±0.2 kcal/mol)

## C5H11ClN2O

isomer: ΔH relative to the lowest isomer listed (kcal/mol)
N[C@H]1NCC[C@]1(Cl)CO: 1.2
N[C@H]1NCC[C@@]1(Cl)CO: 0.0

## C13H13F3

FC(F)(F)/C=C/[C@H]1C[C@@H]1Cc1ccccc1: 0.0
FC(F)(F)/C=C\[C@H]1C[C@@H]1Cc1ccccc1: 1.6
FC(F)(F)/C=C\[C@H]1C[C@H]1Cc1ccccc1: 2.9
FC(F)(F)/C=C/[C@H]1C[C@H]1Cc1ccccc1: 0.8